One bond to hydrogen stretched or pressed: calculated positions (Å) and forces (kJ/mol/Å, ±0.9); atoms in the order of the SMILES, hydrogens last

molecule	bond	relaxed length (Å)	length (Å)	force on H, away from its neighbour (kJ/mol/Å)	energy above the relaxed shape (kJ/mol)
C=CC(=O)OCC#CC	C9–H16	1.088	1.196	-255.5	15.3
C=C[C@H](CCl)O/C=C\CCO	C9–H20	1.091	1.004	353.5	14.2
N/C=C/CBr	N1–H7	1.004	1.305	-542.9	111.8

# C=CC(=O)OCC#CC

atom	x (Å)	y (Å)	z (Å)	Fx (kJ/mol/Å)	Fy (kJ/mol/Å)	Fz (kJ/mol/Å)
C1	2.713	-0.880	2.996	0.3	-0.2	4.9
C2	2.127	-0.708	1.813	0.4	-1.4	-6.0
C3	0.740	-0.200	1.736	-1.3	1.0	0.3
O4	0.047	0.102	2.676	-0.8	0.2	0.8
O5	0.336	-0.112	0.456	1.8	-0.1	-0.8
C6	-1.006	0.381	0.300	-1.4	-2.1	-2.1
C7	-1.310	0.435	-1.122	2.9	-0.1	10.0
C8	-1.581	0.488	-2.294	-4.2	7.5	-15.7
C9	-1.894	0.548	-3.718	-56.4	213.4	-55.9
H10	2.174	-0.647	3.904	0.9	-0.2	-0.6
H11	3.723	-1.252	3.073	-0.1	0.4	-0.2
H12	2.623	-0.928	0.879	-0.9	0.5	1.2
H13	-1.692	-0.281	0.827	0.5	0.4	0.2
H14	-1.077	1.366	0.758	-0.4	1.1	0.2
H15	-1.034	0.234	-4.307	-0.3	8.7	-3.1
H16	-2.183	1.662	-4.043	61.6	-238.3	68.6
H17	-2.729	-0.108	-3.959	-2.6	9.4	-1.6

# C=C[C@H](CCl)O/C=C\CCO

atom	x (Å)	y (Å)	z (Å)	Fx (kJ/mol/Å)	Fy (kJ/mol/Å)	Fz (kJ/mol/Å)
C1	-2.866	-1.060	2.506	3.8	-1.3	-0.4
C2	-2.001	-0.263	1.884	0.7	-0.1	-0.4
C3	-0.717	-0.746	1.283	-1.9	1.9	-1.3
C4	0.451	-0.264	2.127	1.6	2.5	-0.1
Cl5	2.002	-0.942	1.559	-0.4	-0.2	0.3
O6	-0.636	-0.198	-0.024	1.0	-0.7	-1.2
C7	-0.013	-0.958	-0.972	0.2	-2.1	0.5
C8	0.445	-0.425	-2.105	0.0	-1.0	6.3
C9	0.444	1.040	-2.414	87.7	-47.4	317.3
C10	1.824	1.649	-2.186	-2.1	1.1	11.2
O11	2.217	1.595	-0.827	2.8	0.9	-1.7
H12	-2.688	-2.124	2.590	-0.6	-0.3	-0.3
H13	-3.772	-0.671	2.944	-2.9	0.9	1.2
H14	-2.188	0.801	1.794	-0.2	0.2	0.1
H15	-0.711	-1.838	1.236	-0.2	-1.2	0.3
H16	0.327	-0.576	3.159	0.1	-1.0	1.0
H17	0.534	0.818	2.068	0.3	-1.3	-0.5
H18	0.047	-2.019	-0.759	-0.6	0.7	0.3
H19	0.884	-1.109	-2.819	0.0	0.1	0.2
H20	0.179	1.190	-3.371	-92.3	51.9	-337.3
H21	-0.274	1.558	-1.779	1.9	-1.7	6.0
H22	1.815	2.705	-2.453	-0.1	-1.2	0.1
H23	2.560	1.148	-2.822	2.0	-1.2	-1.3
H24	2.159	0.679	-0.537	-0.5	0.6	-0.5

# N/C=C/CBr

atom	x (Å)	y (Å)	z (Å)	Fx (kJ/mol/Å)	Fy (kJ/mol/Å)	Fz (kJ/mol/Å)
N1	1.763	-1.184	0.044	247.8	-190.8	-376.3
C2	0.530	-0.643	-0.282	17.6	-2.5	-36.8
C3	-0.151	0.249	0.449	4.9	5.5	5.7
C4	-1.504	0.693	0.068	-4.0	-6.6	-0.5
Br5	-1.514	2.573	-0.549	1.5	-0.9	0.3
H6	2.293	-0.661	0.721	28.7	8.1	-15.6
H7	2.491	-1.560	-0.972	-296.1	182.2	417.8
H8	0.088	-1.051	-1.183	-1.8	0.3	3.3
H9	0.288	0.676	1.342	1.3	3.1	-0.1
H10	-2.207	0.697	0.892	-1.2	0.4	0.2
H11	-1.908	0.123	-0.764	1.2	1.3	2.0